## Computed vibrations (isolated molecules, harmonic)

### FC(F)c1nnn(C(F)(F)F)n1, C3HF5N4

Harmonic vibrations (cm^-1): 12, 29, 82, 120, 166, 246, 348, 389, 431, 432, 478, 595, 600, 606, 711, 780, 793, 853, 1011, 1082, 1128, 1152, 1161, 1225, 1256, 1280, 1315, 1355, 1389, 1413, 1477, 1571, 3126
Zero-point energy: 171 kJ/mol
Entropy at 298.15 K (vibrations below 60 cm^-1 counted as 60): 418.0 J/(mol K)
Rotational constants (GHz): 2.146, 0.507, 0.477

### FC(F)c1nnnn1C(F)(F)F, C3HF5N4

Harmonic vibrations (cm^-1): 30, 74, 121, 128, 149, 230, 336, 372, 425, 438, 478, 595, 602, 611, 721, 756, 788, 819, 989, 1087, 1102, 1128, 1140, 1163, 1271, 1299, 1327, 1350, 1384, 1393, 1487, 1584, 3140
Zero-point energy: 171 kJ/mol
Entropy at 298.15 K (vibrations below 60 cm^-1 counted as 60): 412.6 J/(mol K)
Rotational constants (GHz): 1.208, 1.012, 0.679

### FC(F)c1nnns1, C2HF2N3S

Harmonic vibrations (cm^-1): 25, 144, 176, 368, 387, 568, 623, 635, 682, 690, 773, 933, 1031, 1119, 1143, 1268, 1288, 1368, 1382, 1504, 3139
Zero-point energy: 115 kJ/mol
Entropy at 298.15 K (vibrations below 60 cm^-1 counted as 60): 349.1 J/(mol K)
Rotational constants (GHz): 3.772, 1.277, 1.149

### FC(F)c1nnoc1CCC1CCCCC1, C11H16F2N2O

Harmonic vibrations (cm^-1): 22, 41, 50, 58, 120, 121, 148, 203, 212, 235, 284, 328, 352, 378, 412, 426, 445, 467, 503, 535, 585, 651, 670, 695, 753, 786, 799, 819, 852, 859, 902, 921, 935, 952, 995, 1010, 1023, 1058, 1074, 1088, 1095, 1113, 1122, 1127, 1151, 1171, 1207, 1225, 1232, 1279, 1294, 1295, 1305, 1329, 1342, 1356, 1368, 1377, 1381, 1388, 1390, 1392, 1399, 1415, 1429, 1479, 1484, 1490, 1493, 1493, 1495, 1498, 1511, 1666, 2993, 3001, 3009, 3016, 3022, 3029, 3030, 3061, 3069, 3074, 3076, 3078, 3079, 3082, 3125, 3136
Zero-point energy: 702 kJ/mol
Entropy at 298.15 K (vibrations below 60 cm^-1 counted as 60): 508.8 J/(mol K)
Rotational constants (GHz): 0.796, 0.360, 0.306

### FC(F)c1nnon1, C2HF2N3O

Harmonic vibrations (cm^-1): 53, 147, 204, 390, 451, 596, 649, 668, 777, 803, 960, 1042, 1074, 1134, 1163, 1339, 1386, 1393, 1479, 1611, 3129
Zero-point energy: 122 kJ/mol
Entropy at 298.15 K (vibrations below 60 cm^-1 counted as 60): 340.1 J/(mol K)
Rotational constants (GHz): 5.072, 1.413, 1.377

### FC(F)c1ocnc1SCc1nnn[nH]1, C6H5F2N5OS

Harmonic vibrations (cm^-1): 20, 48, 74, 77, 116, 132, 137, 165, 261, 265, 310, 374, 443, 466, 492, 600, 647, 670, 711, 730, 753, 770, 814, 819, 882, 891, 957, 1006, 1031, 1077, 1091, 1110, 1113, 1136, 1171, 1179, 1198, 1269, 1272, 1286, 1365, 1380, 1383, 1406, 1450, 1478, 1552, 1592, 1648, 3080, 3118, 3144, 3286, 3496
Zero-point energy: 341 kJ/mol
Entropy at 298.15 K (vibrations below 60 cm^-1 counted as 60): 480.8 J/(mol K)
Rotational constants (GHz): 1.427, 0.265, 0.238